**Calculated effects of one substituent (isolated molecules, 298.15 K, from a machine-learned potential, ±0.02 eV)**

**Bond dissociation enthalpy**

| substituent | molecule | product | bond dissociation enthalpy (eV) |
| --- | --- | --- | --- |
| carboxy | NC(C=O)C(=O)OCC(=O)O | N[CH]C=O + O=[C]OCC(=O)O | 3.003 |
| methylsulfonyl | CS(=O)(=O)COC(=O)C(N)C=O | CS(=O)(=O)CO[C]=O + N[CH]C=O | 2.957 |
| vinyl | C=CCOC(=O)C(N)C=O | C=CCO[C]=O + N[CH]C=O | 2.911 |
| tert-butyl | CC(C)(C)COC(=O)C(N)C=O | CC(C)(C)CO[C]=O + N[CH]C=O | 2.912 |
| methoxy | COCOC(=O)C(N)C=O | COCO[C]=O + N[CH]C=O | 2.858 |

| substituent | molecule | product | bond dissociation enthalpy (eV) |
| --- | --- | --- | --- |
| dimethylamino | CN(C)c1cncc(Cc2ccccc2)c1 | CN(C)c1cn[c]c(Cc2ccccc2)c1 + [H] | 4.671 |
| H | c1ccc(Cc2cccnc2)cc1 | [c]1ncccc1Cc1ccccc1 + [H] | 4.630 |
| methoxy | COc1cncc(Cc2ccccc2)c1 | COc1cn[c]c(Cc2ccccc2)c1 + [H] | 4.693 |
| carboxy | O=C(O)c1cncc(Cc2ccccc2)c1 | O=C(O)c1cn[c]c(Cc2ccccc2)c1 + [H] | 4.649 |
| mercapto | Sc1cncc(Cc2ccccc2)c1 | Sc1cn[c]c(Cc2ccccc2)c1 + [H] | 4.682 |

**Deprotonation enthalpy**

| substituent | molecule | product | deprotonation enthalpy (eV) |
| --- | --- | --- | --- |
| hydroxy | CC(C)(O)CC(=O)O | CC(C)(O)[CH-]C(=O)O | 15.623 |
| trifluoromethyl | CC(C)(CC(=O)O)C(F)(F)F | CC(C)([CH-]C(=O)O)C(F)(F)F | 15.544 |
| phenyl | CC(C)(CC(=O)O)c1ccccc1 | CC(C)([CH-]C(=O)O)c1ccccc1 | 15.768 |
| ethyl | CCC(C)(C)CC(=O)O | CCC(C)(C)[CH-]C(=O)O | 15.913 |
| ethynyl | C#CC(C)(C)CC(=O)O | C#CC(C)(C)[CH-]C(=O)O | 15.741 |